Electron affinities of radicals (computed, gas phase, 298.15 K, machine-learned potential, ±2 kJ/mol)

{"radical": "C[C](N)C(=O)OCN", "anion": "C[C-](N)C(=O)OCN", "electron_affinity_kj_per_mol": 102}
{"radical": "CC([NH])C(=O)OCN", "anion": "CC([NH-])C(=O)OCN", "electron_affinity_kj_per_mol": 119}
{"radical": "[CH2]C(=O)NCOc1cccc(C=O)c1", "anion": "[CH2-]C(=O)NCOc1cccc(C=O)c1", "electron_affinity_kj_per_mol": 214}
{"radical": "CC(=O)[N]COc1cccc(C=O)c1", "anion": "CC(=O)[N-]COc1cccc(C=O)c1", "electron_affinity_kj_per_mol": 332}
{"radical": "COc1ccc(C[N]C(=O)CCCO)cc1", "anion": "COc1ccc(C[N-]C(=O)CCCO)cc1", "electron_affinity_kj_per_mol": 314}
{"radical": "COc1ccc(CNC(=O)[CH]CCO)cc1", "anion": "COc1ccc(CNC(=O)[CH-]CCO)cc1", "electron_affinity_kj_per_mol": 170}
{"radical": "[CH2]C(=O)c1nc(OC)cs1", "anion": "[CH2-]C(=O)c1nc(OC)cs1", "electron_affinity_kj_per_mol": 226}
{"radical": "[C]#CCC(=O)OCS", "anion": "[C-]#CCC(=O)OCS", "electron_affinity_kj_per_mol": 315}
{"radical": "C#C[CH]C(=O)OCS", "anion": "C#C[CH-]C(=O)OCS", "electron_affinity_kj_per_mol": 224}
{"radical": "C#CCC(=O)OC[S]", "anion": "C#CCC(=O)OC[S-]", "electron_affinity_kj_per_mol": 252}
{"radical": "[CH2]C(=O)C=C=CCCC(=O)O", "anion": "[CH2-]C(=O)C=C=CCCC(=O)O", "electron_affinity_kj_per_mol": 277}
{"radical": "CC(=O)C=C=CC[CH]C(=O)O", "anion": "CC(=O)C=C=CC[CH-]C(=O)O", "electron_affinity_kj_per_mol": 214}
{"radical": "CC(=O)C=C=CCCC([O])=O", "anion": "CC(=O)C=C=CCCC(=O)[O-]", "electron_affinity_kj_per_mol": 365}
{"radical": "N#Cc1ccc([CH]C(=O)SCF)cc1", "anion": "N#Cc1ccc([CH-]C(=O)SCF)cc1", "electron_affinity_kj_per_mol": 299}